Vibrations, calculated (gas phase, harmonic)

C#CCOC(=O)[C@H]1CC[C@]1([P@@](C)CBr)C(F)(F)F, C11H13BrF3O2P

Harmonic vibrations (cm^-1): 11, 30, 45, 54, 62, 74, 84, 111, 130, 135, 170, 174, 203, 213, 228, 264, 276, 291, 300, 302, 338, 356, 387, 422, 494, 524, 564, 584, 617, 637, 648, 689, 694, 717, 725, 749, 772, 784, 816, 844, 902, 912, 934, 955, 970, 1005, 1029, 1046, 1055, 1085, 1101, 1114, 1141, 1176, 1191, 1211, 1239, 1247, 1259, 1281, 1286, 1309, 1327, 1330, 1371, 1408, 1444, 1475, 1479, 1484, 1488, 1507, 1795, 2187, 3047, 3074, 3088, 3089, 3095, 3106, 3132, 3142, 3148, 3159, 3167, 3182, 3463
Zero-point energy: 6.147 eV
Entropy at 298.15 K (vibrations below 60 cm^-1 counted as 60): 615.3 J/(mol K)
Rotational constants (GHz): 0.338, 0.230, 0.163

CC(=O)[C@H](P(C)C)S(=O)(=O)[C@H]1CC[C@H](C#N)C[C@]1(Cl)C(=O)O, C13H19ClNO5PS

Harmonic vibrations (cm^-1): 25, 35, 46, 58, 82, 90, 96, 106, 115, 131, 144, 151, 164, 168, 190, 201, 207, 221, 232, 241, 250, 260, 274, 285, 293, 311, 341, 347, 367, 410, 435, 453, 480, 504, 517, 526, 550, 554, 563, 618, 656, 683, 694, 715, 738, 750, 778, 799, 818, 835, 850, 876, 892, 916, 935, 951, 978, 980, 1008, 1013, 1045, 1065, 1078, 1100, 1129, 1136, 1140, 1170, 1204, 1221, 1228, 1241, 1260, 1264, 1302, 1321, 1323, 1335, 1339, 1348, 1358, 1374, 1379, 1391, 1402, 1410, 1463, 1465, 1470, 1478, 1481, 1484, 1485, 1493, 1504, 1752, 1829, 2294, 3034, 3038, 3039, 3044, 3053, 3056, 3060, 3063, 3069, 3104, 3113, 3116, 3120, 3126, 3132, 3138, 3144, 3171, 3732
Zero-point energy: 8.618 eV
Entropy at 298.15 K (vibrations below 60 cm^-1 counted as 60): 686.0 J/(mol K)
Rotational constants (GHz): 0.384, 0.157, 0.150